**Calculated conformers (isolated molecules, atoms numbered as in the SMILES, hydrogens last, machine-learned potential, ±0.1 kcal/mol)**

CNc1nccc2nsc(C(N)=O)c12

conformer: shape | relative energy (kcal/mol)
1: C1-N2-C3-N4 4°; S9-C10-C11-N12 26°; C10-C11-N12-H21 18°; hydrogen bond N2-H···O13 1.83 Å | 0.00
2: C1-N2-C3-N4 11°; S9-C10-C11-N12 155°; C10-C11-N12-H21 -10° | 4.25
3: C1-N2-C3-N4 108°; S9-C10-C11-N12 159°; C10-C11-N12-H21 13° | 5.55

CNc1nccc2sc(C#Cc3n[nH]cc3Cl)cc12

1: C1-N2-C3-N4 -11° | 0.00
2: C1-N2-C3-N4 125° | 3.37

CNc1nccn1C(=O)Oc1nc(NN)cn1/C=N\O

1: C1-N2-C3-N4 -11°; C6-N7-C8-O9 176°; N7-C8-O10-C11 173°; C8-O10-C11-N12 -90°; N12-C13-N14-N15 -161°; hydrogen bond N2-H···O9 2.06 Å | 0.00
2: C1-N2-C3-N4 11°; C6-N7-C8-O9 -176°; N7-C8-O10-C11 -174°; C8-O10-C11-N12 90°; N12-C13-N14-N15 -163°; hydrogen bond N2-H···O9 2.06 Å | 0.67
3: C1-N2-C3-N4 13°; C6-N7-C8-O9 0°; N7-C8-O10-C11 171°; C8-O10-C11-N12 -96°; N12-C13-N14-N15 161° | 2.35
4: C1-N2-C3-N4 11°; C6-N7-C8-O9 -179°; N7-C8-O10-C11 176°; C8-O10-C11-N12 125°; N12-C13-N14-N15 160°; hydrogen bond N2-H···O9 2.05 Å | 2.41
5: C1-N2-C3-N4 12°; C6-N7-C8-O9 1°; N7-C8-O10-C11 175°; C8-O10-C11-N12 -95°; N12-C13-N14-N15 -163° | 3.50

CNc1nccnc1CO[C@@H]1CCCC[C@@H]2CCNC[C@@H]21

1: C1-N2-C3-N4 -10°; N7-C8-C9-O10 127°; C8-C9-O10-C11 -70°; C9-O10-C11-C12 -98°; C15 on C16 axial; C11 on C21 equatorial; hydrogen bond N2-H···O10 2.06 Å | 0.00
2: C1-N2-C3-N4 10°; N7-C8-C9-O10 -126°; C8-C9-O10-C11 -179°; C9-O10-C11-C12 -70°; hydrogen bond N2-H···O10 2.07 Å | 1.59
3: C1-N2-C3-N4 11°; N7-C8-C9-O10 -131°; C8-C9-O10-C11 177°; C9-O10-C11-C12 -86°; C15 on C16 axial; C11 on C21 equatorial; hydrogen bond N2-H···O10 2.01 Å | 1.71
4: C1-N2-C3-N4 -11°; N7-C8-C9-O10 -9°; C8-C9-O10-C11 -80°; C9-O10-C11-C12 -74°; C15 on C16 equatorial; C11 on C21 axial | 2.20
5: C1-N2-C3-N4 -11°; N7-C8-C9-O10 127°; C8-C9-O10-C11 -121°; C9-O10-C11-C12 -115°; hydrogen bond N2-H···O10 2.04 Å | 2.39